# Calculated isomers of C10H14O (gas phase, 298.15 K, from a machine-learned potential, ±0.5 kcal/mol)

isomer: relative enthalpy (kcal/mol)
- C#CCC[C@H](C=O)C1CCC1: 0.0
- C#CC/C=C\OCC(=C)CC: 12.6
- C#CC/C=C/OCC1CCC1: 18.4